Calculated forces (±0.9 kJ/mol/Å), one bond to hydrogen stretched or pressed. Atoms in the order of the SMILES, hydrogens last

molecule   bond    relaxed length (Å)  length (Å)  force on H, away from its neighbour (kJ/mol/Å)  energy above the relaxed shape (kJ/mol)
COC(CS)OC  C7–H17  1.090               1.003       357.8                                           14.4